Calculated electron affinities of radicals (isolated molecules, 298.15 K, machine-learned potential, ±0.019 eV)

| radical | anion | electron affinity (eV) |
| --- | --- | --- |
| Fc1cc([S])[nH]n1 | Fc1cc([S-])[nH]n1 | 2.772 |
| FC1=N[N]C(S)=C1 | Fc1cc(S)[n-]n1 | 3.030 |
| FC1=CC=N[N]1 | Fc1ccn[n-]1 | 3.083 |
| FC1=N[N]C=C1 | Fc1cc[n-]n1 | 3.083 |